**Spiral cut from table salt, Na21Cl21, computed**

Root-mean-square spreads of the atoms along three axes (Å): as cut 5.0 × 4.5 × 3.8, relaxed 4.1 × 2.6 × 1.9

Energy released: 24.8 eV, ±2%

* * *

**Starfish cut from silicon, H16Si10, heated, 1.5 ps at each temperature**

| temperature (K) | bonds left from before heating | pieces | outcome |
| --- | --- | --- | --- |
| 300 | 100% | 1 | holds its shape |
| 700 | 100% | 1 | holds its shape |
| 1100 | 100% | 1 | holds its shape |
| 1600 | 100% | 1 | holds its shape |
| 2200 | 100% | 1 | holds its shape |

* * *

**Wagon cut from copper, Cu70**

Root-mean-square spreads of the atoms along three axes (Å): as cut 4.0 × 3.7 × 1.8, relaxed 2.8 × 2.7 × 2.2

Energy released: 25.4 eV, error not measured